Calculated conformers of COC(=O)CC#CCC=O (gas phase, atoms numbered as in the SMILES, hydrogens last, from a machine-learned potential, ±0.4 kJ/mol)

conformer: shape | relative energy (kJ/mol)
1: C1-O2-C3-O4 0°; O2-C3-C5-C6 -180°; C7-C8-C9-O10 140° | 0.00
2: C1-O2-C3-O4 0°; O2-C3-C5-C6 178°; C7-C8-C9-O10 137° | 0.88
3: C1-O2-C3-O4 -1°; O2-C3-C5-C6 -46°; C7-C8-C9-O10 -138° | 2.33
4: C1-O2-C3-O4 0°; O2-C3-C5-C6 -52°; C7-C8-C9-O10 138° | 2.42
5: C1-O2-C3-O4 1°; O2-C3-C5-C6 57°; C7-C8-C9-O10 -137° | 2.45

18
COC(=O)CC#CCC=O conformer 1, 0.00 kJ/mol
C -2.0651 -2.1649 2.4321
O -1.4953 -2.2132 1.1181
C -0.9078 -1.0715 0.7290
O -0.8477 -0.0806 1.4030
C -0.3476 -1.2409 -0.6691
C 0.3157 -0.0429 -1.1620
C 0.8612 0.9484 -1.5747
C 1.5508 2.1715 -1.9704
C 2.2489 2.8094 -0.7833
O 3.3374 3.3176 -0.8573
H -2.4946 -3.1454 2.5986
H -2.8299 -1.3948 2.4815
H -1.2953 -1.9504 3.1682
H 0.3395 -2.0876 -0.6511
H -1.1705 -1.5300 -1.3238
H 0.8274 2.8978 -2.3514
H 2.2875 1.9926 -2.7512
H 1.6853 2.7847 0.1640

18
COC(=O)CC#CCC=O conformer 2, 0.88 kJ/mol
C -1.0526 2.4189 3.0473
O -0.7969 2.3410 1.6393
C -0.3767 1.1366 1.2216
O -0.2236 0.1893 1.9415
C -0.1384 1.1757 -0.2747
C 0.3671 -0.0806 -0.8085
C 0.8036 -1.1179 -1.2375
C 1.2800 -2.3841 -1.7841
C 0.3729 -2.8789 -2.8929
O 0.7813 -3.3410 -3.9265
H -1.3885 3.4332 3.2263
H -0.1442 2.2090 3.6053
H -1.8185 1.7025 3.3310
H -1.0804 1.4486 -0.7523
H 0.5536 1.9926 -0.4813
H 2.2943 -2.3067 -2.1709
H 1.2751 -3.1422 -0.9956
H -0.7080 -2.7960 -2.6879

18
COC(=O)CC#CCC=O conformer 3, 2.33 kJ/mol
C -2.8871 0.3182 -0.9443
O -1.7658 0.3568 -0.0524
C -1.7734 -0.5960 0.8846
O -2.6382 -1.4234 1.0012
C -0.5847 -0.4761 1.8172
C 0.6863 -0.2703 1.1311
C 1.7456 -0.1262 0.5753
C 2.9827 0.0786 -0.1711
C 2.6936 0.6080 -1.5627
O 3.2656 0.2222 -2.5485
H -3.8127 0.4456 -0.3897
H -2.7355 1.1390 -1.6350
H -2.9140 -0.6309 -1.4722
H -0.7842 0.3635 2.4862
H -0.5589 -1.3811 2.4190
H 3.5624 -0.8379 -0.2611
H 3.6026 0.8217 0.3385
H 1.9157 1.3883 -1.6162

18
COC(=O)CC#CCC=O conformer 4, 2.42 kJ/mol
C -1.6977 2.6027 -0.3191
O -0.9434 1.5720 0.3306
C -1.6861 0.6921 1.0099
O -2.8849 0.7399 1.0909
C -0.8264 -0.3472 1.7003
C 0.1214 -1.0032 0.8050
C 0.8946 -1.5678 0.0734
C 1.8645 -2.1755 -0.8320
C 2.6853 -1.1159 -1.5411
O 3.8720 -1.2070 -1.7178
H -0.9668 3.2234 -0.8231
H -2.2551 3.1790 0.4142
H -2.3924 2.1667 -1.0316
H -0.2830 0.1566 2.5018
H -1.4993 -1.0717 2.1513
H 1.3418 -2.7511 -1.6010
H 2.5406 -2.8503 -0.3107
H 2.1149 -0.2428 -1.9010